# Calculated isomers (gas phase, 298.15 K)

## C18H26N4OS (±0.3 kcal/mol)

| isomer | relative enthalpy (kcal/mol) |
| --- | --- |
| S[C@H]1NC[C@]2(COC3CC3)CCCC[C@@]2(/C=C/c2cncnc2)N1 | 0.0 |
| S[C@H]1NC[C@@]2(COC3CC3)CCCC[C@]2(/C=C/c2cncnc2)N1 | 0.5 |
| S[C@H]1NC[C@]2(COC3CC3)CCCC[C@]2(/C=C/c2cncnc2)N1 | 1.7 |
| S[C@H]1NC[C@]2(COC3CC3)CCCC[C@@]2(/C=C\c2cncnc2)N1 | 3.3 |

## C4H8FOP (±0.3 kcal/mol)

| isomer | relative enthalpy (kcal/mol) |
| --- | --- |
| CP(C)CC(=O)F | 0.0 |
| CP(C)[C@H]1O[C@@H]1F | 38.4 |

## C8H12 (±0.18 kcal/mol)

| isomer | relative enthalpy (kcal/mol) |
| --- | --- |
| C=C(C)/C=C/C1CC1 | 0.0 |
| C=C(C)/C=C\C1CC1 | 2.6 |

## C7H12NO3P (±0.2 kcal/mol)

| isomer | relative enthalpy (kcal/mol) |
| --- | --- |
| CC(=O)O[C@H]1NC(=O)[C@@H]1P(C)C | 0.0 |
| CC(=O)O[C@H]1NC(=O)[C@H]1P(C)C | 0.4 |

## C8H11ClS (±0.2 kcal/mol)

| isomer | relative enthalpy (kcal/mol) |
| --- | --- |
| C=CC/C=C\S[C@H](Cl)C=C | 0.0 |
| C=CC/C=C/S[C@H](Cl)C=C | 0.1 |

## C6H11N3O2 (±0.5 kcal/mol)

| isomer | relative enthalpy (kcal/mol) |
| --- | --- |
| CC(=O)NC/C=N/CC(N)=O | 0.0 |
| CN(/C=C/C(N)=O)CC(N)=O | 1.2 |

## C10H16O2 (±0.2 kcal/mol)

| isomer | relative enthalpy (kcal/mol) |
| --- | --- |
| C#C[C@H]1CC[C@@H](OC)[C@H](OC)C1 | 0.0 |
| C#C[C@H]1CC[C@H](OC)[C@@H](OC)C1 | 0.3 |
| C#C[C@H]1CC[C@H](OC)[C@H](OC)C1 | 0.3 |
| C#C[C@H]1CC[C@@H](OC)[C@@H](OC)C1 | 0.8 |

## C16H16N2O3S (±0.3 kcal/mol)

| isomer | relative enthalpy (kcal/mol) |
| --- | --- |
| C#Cc1sc(CCO)cc1/C=C/c1cnc([C@H](O)OC)cn1 | 0.0 |
| C#Cc1sc(CCO)cc1/C=C\c1cnc([C@H](O)OC)cn1 | 2.7 |